One bond to hydrogen stretched or pressed, computed positions (pm) and forces (nN, ±0.014). Atoms in the order of the SMILES, hydrogens last

molecule,bond,relaxed length (pm),length (pm),"force on H, away from its neighbour (nN)",energy above the relaxed shape (zJ)
C#CC(=O)/C(=C\C=C)C(=C)C,C11–H19,108.7,119.4,-4.264,25
CC(=O)[C@@H](O)/C=C/B(O)O,C4–H14,109.4,131.3,-6.034,82

C#CC(=O)/C(=C\C=C)C(=C)C:

C1: at (-169.0, -159.4, 270.5); force (-0.030, -0.008, 0.027)
C2: at (-71.1, -118.7, 213.0); force (0.023, -0.001, -0.021)
C3: at (47.5, -75.1, 140.4); force (0.018, 0.004, 0.029)
O4: at (158.0, -111.7, 174.9); force (-0.033, 0.009, -0.020)
C5: at (23.4, 10.3, 19.8); force (0.035, -0.033, -0.069)
C6: at (65.3, -34.2, -100.9); force (-0.037, 0.051, 0.050)
C7: at (135.3, -158.2, -127.7); force (0.027, -0.058, -0.011)
C8: at (170.5, -193.9, -252.0); force (0.007, -0.012, 0.022)
C9: at (-47.5, 137.6, 37.3); force (-0.099, 0.184, 0.090)
C10: at (-65.5, 190.7, 159.2); force (0.006, -0.007, 0.048)
C11: at (-95.9, 209.3, -85.4); force (-1.882, 3.142, 0.946)
H12: at (-254.7, -195.1, 322.2); force (0.012, 0.006, -0.010)
H13: at (43.8, 26.9, -187.8); force (0.000, 0.000, -0.024)
H14: at (160.1, -222.5, -44.4); force (-0.005, 0.014, -0.012)
H15: at (148.2, -130.5, -336.9); force (0.002, -0.006, -0.004)
H16: at (222.6, -286.5, -271.2); force (-0.011, 0.023, -0.002)
H17: at (-116.9, 285.0, 171.1); force (0.006, -0.019, -0.015)
H18: at (-29.5, 142.8, 249.2); force (0.007, -0.016, 0.002)
H19: at (-155.6, 308.1, -54.7); force (2.127, -3.522, -1.120)
H20: at (-12.6, 238.8, -149.4); force (-0.082, 0.127, 0.059)
H21: at (-161.7, 145.6, -144.6); force (-0.092, 0.119, 0.036)

CC(=O)[C@@H](O)/C=C/B(O)O:

C1: at (-77.9, -158.2, -181.8); force (0.052, -0.029, 0.018)
C2: at (-141.4, -119.4, -51.6); force (-0.129, 0.136, -0.386)
O3: at (-180.3, -200.6, 29.5); force (-0.016, 0.045, 0.089)
C4: at (-158.8, 28.9, -22.6); force (-1.869, 2.326, -3.893)
O5: at (-255.6, 48.0, 77.9); force (0.288, 0.187, -0.434)
C6: at (-28.2, 92.9, 18.7); force (-0.317, 0.332, -0.321)
C7: at (84.3, 28.9, 52.7); force (-0.023, -0.158, -0.005)
B8: at (210.6, 105.8, 101.8); force (0.024, 0.036, 0.021)
O9: at (320.9, 43.3, 153.1); force (-0.031, -0.034, -0.019)
O10: at (212.2, 241.6, 93.7); force (-0.008, -0.007, 0.003)
H11: at (-46.9, -262.2, -178.7); force (0.008, 0.006, 0.009)
H12: at (6.5, -93.4, -204.7); force (-0.013, 0.008, -0.002)
H13: at (-151.7, -145.3, -261.1); force (-0.018, 0.005, 0.001)
H14: at (-202.3, 87.5, -131.8); force (2.048, -2.745, 4.969)
H15: at (-258.6, -35.5, 126.6); force (-0.032, -0.103, -0.068)
H16: at (-31.5, 201.1, 25.1); force (0.004, -0.043, 0.021)
H17: at (85.6, -79.9, 48.7); force (0.013, 0.016, -0.010)
H18: at (312.1, -51.9, 157.6); force (0.010, 0.024, 0.002)
H19: at (293.6, 278.4, 128.6); force (0.005, 0.000, 0.003)